# Electron affinities of radicals, calculated (isolated molecules, 298.15 K, ±0.4 kcal/mol)

radical: anion | electron affinity (kcal/mol)
[CH2]C(=O)NC=CC: [CH2-]C(=O)NC=CC | 42.1
CC=C[N]C(C)=O: CC=C[N-]C(C)=O | 53.4